Enthalpies of isomers of C10H17NOSi (calculated, gas phase, 298.15 K, machine-learned potential, ±0.6 kcal/mol):

isomer	relative enthalpy (kcal/mol)
CC(=O)Cc1ccc([Si](C)(C)C)[nH]1	0.0
C[Si](C)(C)[C@@H]1CC[C@@H](CC#N)C1=O	0.6